Enthalpies of homolysis (calculated, isolated molecules, 298.15 K, ±2 kJ/mol)

**OCCc1cccc(Cc2ccccc2)c1**

bond: radicals formed, enthalpy of homolysis (kJ/mol)
C-H: OCCc1cccc(Cc2cc[c]cc2)c1 + [H] (hydrogen atom), 473
C-H: OCCc1cc[c]c(Cc2ccccc2)c1 + [H] (hydrogen atom), 472
C-H: OCCc1[c]ccc(Cc2ccccc2)c1 + [H] (hydrogen atom), 472
C-H: OCCc1cccc(Cc2[c]cccc2)c1 + [H] (hydrogen atom), 472
C-H: OCCc1cccc(Cc2c[c]ccc2)c1 + [H] (hydrogen atom), 471
C-H: OCCc1c[c]cc(Cc2ccccc2)c1 + [H] (hydrogen atom), 470
C-H: OCCc1[c]c(Cc2ccccc2)ccc1 + [H] (hydrogen atom), 469
O-H: [O]CCc1cccc(Cc2ccccc2)c1 + [H] (hydrogen atom), 443
C-C: [CH2]CO + [c]1cccc(Cc2ccccc2)c1, 437
C-O: [OH] (hydroxyl radical) + [CH2]Cc1cccc(Cc2ccccc2)c1, 402
C-H: O[CH]Cc1cccc(Cc2ccccc2)c1 + [H] (hydrogen atom), 399
C-C: OCCc1c[c]ccc1 + [CH2]c1ccccc1 (benzyl radical), 380
C-C: [CH2]c1cccc(CCO)c1 + [c]1ccccc1 (phenyl radical), 380
C-H: OC[CH]c1cccc(Cc2ccccc2)c1 + [H] (hydrogen atom), 379
C-H: OCCc1cccc([CH]c2ccccc2)c1 + [H] (hydrogen atom), 348
C-C: [CH2]O + [CH2]c1cccc(Cc2ccccc2)c1, 317

**OCCc1cccc(S)c1**

C-H: OCCc1[c]ccc(S)c1 + [H] (hydrogen atom), 474
C-H: OCCc1cc[c]c(S)c1 + [H] (hydrogen atom), 474
C-H: OCCc1[c]c(S)ccc1 + [H] (hydrogen atom), 472
C-H: OCCc1c[c]cc(S)c1 + [H] (hydrogen atom), 471
O-H: [O]CCc1cccc(S)c1 + [H] (hydrogen atom), 443
C-C: [CH2]CO + Sc1c[c]ccc1, 436
C-O: [OH] (hydroxyl radical) + [CH2]Cc1cccc(S)c1, 400
C-H: O[CH]Cc1cccc(S)c1 + [H] (hydrogen atom), 399
C-H: OC[CH]c1cccc(S)c1 + [H] (hydrogen atom), 376
C-S: OCCc1c[c]ccc1 + [SH] (sulfanyl radical), 367
S-H: OCCc1cccc([S])c1 + [H] (hydrogen atom), 338
C-C: [CH2]O + [CH2]c1cccc(S)c1, 317

**OCc1cccc(-c2ccccc2)c1**

C-C: OCc1c[c]ccc1 + [c]1ccccc1 (phenyl radical), 490
C-H: OCc1cccc(-c2cc[c]cc2)c1 + [H] (hydrogen atom), 472
C-H: OCc1cc[c]c(-c2ccccc2)c1 + [H] (hydrogen atom), 472
C-H: OCc1cccc(-c2[c]cccc2)c1 + [H] (hydrogen atom), 471
C-H: OCc1c[c]cc(-c2ccccc2)c1 + [H] (hydrogen atom), 471
C-H: OCc1cccc(-c2c[c]ccc2)c1 + [H] (hydrogen atom), 471
C-H: OCc1[c]c(-c2ccccc2)ccc1 + [H] (hydrogen atom), 470
C-H: OCc1[c]ccc(-c2ccccc2)c1 + [H] (hydrogen atom), 470
O-H: [O]Cc1cccc(-c2ccccc2)c1 + [H] (hydrogen atom), 436
C-C: [CH2]O + [c]1cccc(-c2ccccc2)c1, 411
C-H: O[CH]c1cccc(-c2ccccc2)c1 + [H] (hydrogen atom), 345
C-O: [OH] (hydroxyl radical) + [CH2]c1cccc(-c2ccccc2)c1, 337

**OCc1cccc(C(F)(F)F)c1**

C-F: OCc1cccc([C](F)F)c1 + [F] (fluorine atom), 498
C-H: OCc1cc[c]c(C(F)(F)F)c1 + [H] (hydrogen atom), 479
C-H: OCc1[c]c(C(F)(F)F)ccc1 + [H] (hydrogen atom), 478
C-H: OCc1c[c]cc(C(F)(F)F)c1 + [H] (hydrogen atom), 474
C-H: OCc1[c]ccc(C(F)(F)F)c1 + [H] (hydrogen atom), 473
C-C: OCc1c[c]ccc1 + F[C](F)F, 461
O-H: [O]Cc1cccc(C(F)(F)F)c1 + [H] (hydrogen atom), 439
C-C: [CH2]O + FC(F)(F)c1c[c]ccc1, 416
C-H: O[CH]c1cccc(C(F)(F)F)c1 + [H] (hydrogen atom), 346
C-O: [OH] (hydroxyl radical) + [CH2]c1cccc(C(F)(F)F)c1, 340

**OCc1cccc(C2CCC2)c1**

C-H: OCc1[c]ccc(C2CCC2)c1 + [H] (hydrogen atom), 472
C-H: OCc1[c]c(C2CCC2)ccc1 + [H] (hydrogen atom), 472
C-H: OCc1c[c]cc(C2CCC2)c1 + [H] (hydrogen atom), 470
C-H: OCc1cc[c]c(C2CCC2)c1 + [H] (hydrogen atom), 470
O-H: [O]Cc1cccc(C2CCC2)c1 + [H] (hydrogen atom), 439
C-C: OCc1c[c]ccc1 + [CH]1CCC1, 434
C-H: OCc1cccc(C2[CH]CC2)c1 + [H] (hydrogen atom), 420
C-H: OCc1cccc(C2C[CH]C2)c1 + [H] (hydrogen atom), 419
C-C: [CH2]O + [c]1cccc(C2CCC2)c1, 414
C-H: OCc1cccc([C]2CCC2)c1 + [H] (hydrogen atom), 360
C-H: O[CH]c1cccc(C2CCC2)c1 + [H] (hydrogen atom), 349
C-O: [OH] (hydroxyl radical) + [CH2]c1cccc(C2CCC2)c1, 341

**OCc1cccc(CCl)c1**

C-H: OCc1[c]c(CCl)ccc1 + [H] (hydrogen atom), 475
C-H: OCc1cc[c]c(CCl)c1 + [H] (hydrogen atom), 474
C-H: OCc1[c]ccc(CCl)c1 + [H] (hydrogen atom), 472
C-H: OCc1c[c]cc(CCl)c1 + [H] (hydrogen atom), 472
O-H: [O]Cc1cccc(CCl)c1 + [H] (hydrogen atom), 441
C-C: OCc1c[c]ccc1 + [CH2]Cl, 421
C-C: [CH2]O + ClCc1c[c]ccc1, 416
C-H: OCc1cccc([CH]Cl)c1 + [H] (hydrogen atom), 362
C-H: O[CH]c1cccc(CCl)c1 + [H] (hydrogen atom), 348
C-O: [OH] (hydroxyl radical) + [CH2]c1cccc(CCl)c1, 341
C-Cl: [CH2]c1cccc(CO)c1 + [Cl] (chlorine atom), 300

**Oc1cccc(C(F)(F)F)c1**

C-F: Oc1cccc([C](F)F)c1 + [F] (fluorine atom), 499
C-H: Oc1cc[c]c(C(F)(F)F)c1 + [H] (hydrogen atom), 482
C-H: Oc1[c]c(C(F)(F)F)ccc1 + [H] (hydrogen atom), 481
C-H: Oc1[c]ccc(C(F)(F)F)c1 + [H] (hydrogen atom), 476
C-H: Oc1c[c]cc(C(F)(F)F)c1 + [H] (hydrogen atom), 474
C-O: [OH] (hydroxyl radical) + FC(F)(F)c1c[c]ccc1, 468
C-C: Oc1c[c]ccc1 + F[C](F)F, 462
O-H: [O]c1cccc(C(F)(F)F)c1 + [H] (hydrogen atom), 374

**Oc1cccc(CCl)c1**

C-H: Oc1cc[c]c(CCl)c1 + [H] (hydrogen atom), 478
C-H: Oc1[c]c(CCl)ccc1 + [H] (hydrogen atom), 476
C-H: Oc1[c]ccc(CCl)c1 + [H] (hydrogen atom), 475
C-H: Oc1c[c]cc(CCl)c1 + [H] (hydrogen atom), 473
C-O: [OH] (hydroxyl radical) + ClCc1c[c]ccc1, 467
C-C: Oc1c[c]ccc1 + [CH2]Cl, 421
O-H: [O]c1cccc(CCl)c1 + [H] (hydrogen atom), 368
C-H: Oc1cccc([CH]Cl)c1 + [H] (hydrogen atom), 362
C-Cl: [CH2]c1cccc(O)c1 + [Cl] (chlorine atom), 299